# Computed bond lengths and angles (gas phase, atoms numbered as in the SMILES, hydrogens last)

## C=CN1[C@@](Cl)(N(C)CC(=O)OC)[C@@H](Cl)CC[C@@]1(S)Cl

| bond | length (Å) |
| --- | --- |
| C1=C2 | 1.333 |
| C2-N3 | 1.424 |
| N3-C4 | 1.432 |
| C4-Cl5 | 1.919 |
| C4-N6 | 1.420 |
| N6-C7 | 1.452 |
| N6-C8 | 1.445 |
| C8-C9 | 1.517 |
| C9=O10 | 1.202 |
| C9-O11 | 1.340 |
| O11-C12 | 1.433 |
| C4-C13 | 1.536 |
| C13-Cl14 | 1.803 |
| C13-C15 | 1.510 |
| C15-C16 | 1.512 |
| C16-C17 | 1.524 |
| C17-S18 | 1.838 |
| C17-Cl19 | 1.825 |
| C17-N3 | 1.445 |

| angle | value (degrees) |
| --- | --- |
| C1-C2-N3 | 129.0 |
| C2-N3-C4 | 112.4 |
| C2-N3-C17 | 119.2 |
| C4-N3-C17 | 121.5 |
| N3-C4-Cl5 | 107.5 |
| N3-C4-N6 | 110.3 |
| N3-C4-C13 | 116.1 |
| Cl5-C4-N6 | 106.1 |
| Cl5-C4-C13 | 100.4 |
| N6-C4-C13 | 115.2 |
| C4-N6-C7 | 117.7 |
| C4-N6-C8 | 119.1 |
| C7-N6-C8 | 113.0 |
| N6-C8-C9 | 111.5 |

## C=CN1[C@@](Cl)(N(C)CC(=O)OC)[C@H](Cl)CC[C@@]1(S)Cl

| bond | length (Å) |
| --- | --- |
| C1=C2 | 1.336 |
| C2-N3 | 1.416 |
| N3-C4 | 1.465 |
| C4-Cl5 | 1.828 |
| C4-N6 | 1.442 |
| N6-C7 | 1.456 |
| N6-C8 | 1.443 |
| C8-C9 | 1.517 |
| C9=O10 | 1.201 |
| C9-O11 | 1.340 |
| O11-C12 | 1.433 |
| C4-C13 | 1.543 |
| C13-Cl14 | 1.779 |
| C13-C15 | 1.506 |
| C15-C16 | 1.513 |
| C16-C17 | 1.525 |
| C17-S18 | 1.833 |
| C17-Cl19 | 1.828 |
| C17-N3 | 1.445 |

| angle | value (degrees) |
| --- | --- |
| C1-C2-N3 | 129.2 |
| C2-N3-C4 | 112.7 |
| C2-N3-C17 | 118.8 |
| C4-N3-C17 | 121.2 |
| N3-C4-Cl5 | 108.7 |
| N3-C4-N6 | 107.0 |
| N3-C4-C13 | 110.8 |
| Cl5-C4-N6 | 108.3 |
| Cl5-C4-C13 | 107.9 |
| N6-C4-C13 | 114.0 |
| C4-N6-C7 | 122.0 |
| C4-N6-C8 | 114.6 |
| C7-N6-C8 | 112.1 |
| N6-C8-C9 | 111.6 |